## Electron affinities of radicals (calculated, isolated molecules, 298.15 K, from a machine-learned potential, ±0.02 eV)

radical: anion | electron affinity (eV)
CS(=O)(=O)[CH]SCO: CS(=O)(=O)[CH-]SCO | 2.560
[CH2]S(=O)(=O)CSCO: [CH2-]S(=O)(=O)CSCO | 2.728
C#CCCC(=N)[O]: C#CCCC(=N)[O-] | 3.026
[C]#CCCC(=N)O: [C-]#CCCC(=N)O | 3.619